Calculated torsional energies of N/C=C/C=C/Cl (isolated molecules, the rest relaxed at each angle, atoms numbered as in the SMILES, hydrogens last, machine-learned potential, ±0.1 kcal/mol):

{"c2_c3_c4_c5_angle_degrees": 0, "relative_energy_kcal_per_mol": 3.9}
{"c2_c3_c4_c5_angle_degrees": 30, "relative_energy_kcal_per_mol": 2.8}
{"c2_c3_c4_c5_angle_degrees": 60, "relative_energy_kcal_per_mol": 3.7}
{"c2_c3_c4_c5_angle_degrees": 90, "relative_energy_kcal_per_mol": 6.1}
{"c2_c3_c4_c5_angle_degrees": 120, "relative_energy_kcal_per_mol": 5.6}
{"c2_c3_c4_c5_angle_degrees": 150, "relative_energy_kcal_per_mol": 1.7}
{"c2_c3_c4_c5_angle_degrees": 180, "relative_energy_kcal_per_mol": 0.0}
{"c2_c3_c4_c5_angle_degrees": 210, "relative_energy_kcal_per_mol": 1.7}
{"c2_c3_c4_c5_angle_degrees": 240, "relative_energy_kcal_per_mol": 5.6}
{"c2_c3_c4_c5_angle_degrees": 270, "relative_energy_kcal_per_mol": 6.1}
{"c2_c3_c4_c5_angle_degrees": 300, "relative_energy_kcal_per_mol": 3.7}
{"c2_c3_c4_c5_angle_degrees": 330, "relative_energy_kcal_per_mol": 2.8}